## Reaction energies, computed (gas phase, 298.15 K, from a machine-learned potential, ±3 kJ/mol)

reaction                                                                              type                               heat of reaction (kJ/mol)  Gibbs energy of reaction (kJ/mol)  log10 K
C=CCNC(=O)c1ccccc1 + chlorine, ClCl ⇌ C=CCNC(=O)c1cccc(Cl)c1 + hydrogen chloride, Cl  chlorination of the aromatic ring  -122                       -119                               20.9
CC(=O)C(Br)NC(=O)c1ccccc1 + water, O ⇌ CC(O)(O)C(Br)NC(=O)c1ccccc1                    hydration of the carbonyl group    -31                        21                                 -3.7
CC(=O)C(C)NC(=O)c1ccccc1 + hydroxylamine, NO ⇌ CC(=NO)C(C)NC(=O)c1ccccc1 + water, O   oxime formation                    -42                        -36                                6.3
CC(=O)C(CN)NC(=O)c1ccccc1 + water, O ⇌ CC(O)(O)C(CN)NC(=O)c1ccccc1                    hydration of the carbonyl group    -32                        20                                 -3.5